Computed bond lengths and angles (gas phase, atoms numbered as in the SMILES, hydrogens last)

CP(C)c1cccnc1CN[C@H]1CCC[C@H]2CC[C@H]2S1:

bond	length (Å)
C1-P2	1.837
P2-C3	1.838
P2-C4	1.837
C4:C5	1.392
C5:C6	1.387
C6:C7	1.388
C7:N8	1.334
N8:C9	1.339
C9-C10	1.515
C10-N11	1.457
N11-C12	1.442
C12-C13	1.523
C13-C14	1.529
C14-C15	1.532
C15-C16	1.514
C16-C17	1.545
C17-C18	1.544
C18-C19	1.547
C19-S20	1.797
C9:C4	1.405
S20-C12	1.848
C19-C16	1.554

angle	value (degrees)
C1-P2-C3	99.5
C1-P2-C4	100.7
C3-P2-C4	99.9
P2-C4-C5	122.2
P2-C4-C9	120.3
C5-C4-C9	117.5
C4-C5-C6	119.9
C5-C6-C7	118.0
C6-C7-N8	123.5
C7-N8-C9	118.1
N8-C9-C10	114.9
N8-C9-C4	123.0
C10-C9-C4	122.2
C9-C10-N11	116.8

CP(C)c1cccnc1CN[C@H]1CCC[C@H]2CC[C@@H]2S1:

bond	length (Å)
C1-P2	1.839
P2-C3	1.835
P2-C4	1.834
C4:C5	1.395
C5:C6	1.388
C6:C7	1.386
C7:N8	1.334
N8:C9	1.338
C9-C10	1.504
C10-N11	1.459
N11-C12	1.454
C12-C13	1.535
C13-C14	1.539
C14-C15	1.532
C15-C16	1.519
C16-C17	1.547
C17-C18	1.547
C18-C19	1.541
C19-S20	1.792
C9:C4	1.407
S20-C12	1.821
C19-C16	1.541

angle	value (degrees)
C1-P2-C3	99.0
C1-P2-C4	99.1
C3-P2-C4	101.4
P2-C4-C5	123.4
P2-C4-C9	119.8
C5-C4-C9	116.8
C4-C5-C6	120.0
C5-C6-C7	118.4
C6-C7-N8	123.0
C7-N8-C9	118.4
N8-C9-C10	113.7
N8-C9-C4	123.3
C10-C9-C4	123.0
C9-C10-N11	109.1

CP(C)c1cccnc1CN[C@H]1CCC[C@@H]2CC[C@H]2S1:

bond	length (Å)
C1-P2	1.840
P2-C3	1.839
P2-C4	1.840
C4:C5	1.392
C5:C6	1.389
C6:C7	1.385
C7:N8	1.336
N8:C9	1.336
C9-C10	1.504
C10-N11	1.460
N11-C12	1.445
C12-C13	1.536
C13-C14	1.534
C14-C15	1.527
C15-C16	1.509
C16-C17	1.545
C17-C18	1.547
C18-C19	1.542
C19-S20	1.794
C9:C4	1.409
S20-C12	1.853
C19-C16	1.541

angle	value (degrees)
C1-P2-C3	98.3
C1-P2-C4	101.0
C3-P2-C4	99.8
P2-C4-C5	123.3
P2-C4-C9	119.7
C5-C4-C9	117.0
C4-C5-C6	119.9
C5-C6-C7	118.3
C6-C7-N8	123.3
C7-N8-C9	118.0
N8-C9-C10	116.1
N8-C9-C4	123.4
C10-C9-C4	120.5
C9-C10-N11	109.2